Computed enthalpies of isomers (gas phase, 298.15 K, machine-learned potential, ±1.2 kJ/mol)

C13H24ClN3O3S:

isomer,enthalpy above the lowest of these (kJ/mol)
O=S(=O)(N[C@H]1C[C@@H](Cl)CO1)[C@H]1CCN[C@H]2CCCN[C@H]2C1,0
O=S(=O)(N[C@H]1C[C@H](Cl)CO1)[C@H]1CCN[C@@H]2CCCN[C@@H]2C1,5
O=S(=O)(N[C@H]1C[C@H](Cl)CO1)[C@H]1CCN[C@H]2CCCN[C@@H]2C1,6
O=S(=O)(N[C@H]1C[C@H](Cl)CO1)[C@@H]1CCN[C@H]2CCCN[C@H]2C1,11

C13H14ClNO2:

isomer,enthalpy above the lowest of these (kJ/mol)
C=C[C@H](C[C@@H](C=C)[N+](=O)[O-])c1ccc(Cl)cc1,0
C=C[C@@H](C[C@@H](C=C)[N+](=O)[O-])c1ccc(Cl)cc1,3

C11H21F3N2O5SSi:

isomer,enthalpy above the lowest of these (kJ/mol)
C[Si](C)(C)CS(=O)(=O)[C@H]1C[C@H](OC(F)(F)F)CC[C@H]([N+](=O)[O-])N1,0
C[Si](C)(C)CS(=O)(=O)[C@H]1C[C@@H](OC(F)(F)F)CC[C@H]([N+](=O)[O-])N1,4
C[Si](C)(C)CS(=O)(=O)[C@H]1C[C@H](OC(F)(F)F)CC[C@@H]([N+](=O)[O-])N1,21
C[Si](C)(C)CS(=O)(=O)[C@H]1C[C@@H](OC(F)(F)F)CC[C@@H]([N+](=O)[O-])N1,25

C8H16N4O2S:

isomer,enthalpy above the lowest of these (kJ/mol)
CO[C@]12[C@H](NN)S[C@H]1N[C@H](C(C)=O)[C@H]2N,0
CO[C@]12[C@@H](NN)S[C@H]1N[C@@H](C(C)=O)[C@H]2N,25
CO[C@]12[C@@H](N)[C@@H](C(C)=O)N[C@@H]1S[C@H]2NN,110
CO[C@]12[C@@H](N)[C@H](C(C)=O)N[C@@H]1S[C@H]2NN,117